Relaxed molecules: calculated positions (Å); atoms in no particular order

Positions:
N1 -2.201 -0.504 -1.800
H2 0.287 -1.433 1.191
H3 -0.186 -1.860 -0.455
C4 1.715 0.910 0.379
O5 1.662 0.647 1.790
O6 -1.250 -1.119 -2.281
H7 2.175 -1.079 -0.270
H8 -0.238 0.542 1.913
H9 2.058 1.386 2.255
H10 2.717 1.234 0.096
C11 -2.068 0.143 -0.531
C12 0.086 -1.038 0.195
H13 1.212 -0.137 -1.407
H14 1.009 1.705 0.131
O15 -1.102 0.624 1.476
C16 -1.061 -0.086 0.331
C17 1.353 -0.367 -0.350
O18 -3.287 -0.379 -2.356
H19 -2.879 0.814 -0.309

Bonds of each atom but hydrogen, with their lengths:
N1: O6 1.230, C11 1.431, O18 1.226
C4: O5 1.436, H10 1.090, H14 1.092, C17 1.514
O5: C4 1.436, H9 0.959
O6: N1 1.230
C11: N1 1.431, C16 1.345, H19 1.076
C12: H2 1.090, H3 1.083, C16 1.497, C17 1.534
O15: H8 0.972, C16 1.348
C16: C11 1.345, C12 1.497, O15 1.348
C17: C4 1.514, H7 1.090, C12 1.534, H13 1.091
O18: N1 1.226

Double bonds: N1=O6, C11=C16

C11=C16 E: N1 and O15 on opposite sides

SMILES: O=[N+]([O-])/C=C(/O)CCCO

Atoms in the order of the SMILES: O6, N1, O18, C11, C16, O15, C12, C17, C4, O5

---

Positions:
C1 4.541 0.552 -3.349
H2 1.438 2.054 -2.345
H3 3.868 0.072 -1.427
C4 3.602 0.211 -2.470
H5 0.233 -0.360 -0.917
C6 0.375 0.685 -1.166
H7 -2.868 -0.940 4.734
H8 -2.623 -2.697 4.544
O9 -2.184 -2.599 1.727
H10 -1.291 -1.570 4.149
H11 1.836 -0.993 -2.540
C12 2.152 0.017 -2.811
H13 -3.185 0.735 2.411
C14 1.285 1.008 -2.097
H15 -0.262 2.708 -0.793
H16 2.025 0.123 -3.891
H17 -1.879 2.298 0.895
H18 -1.166 -0.726 0.622
C19 -0.427 1.681 -0.486
C20 -1.347 1.452 0.477
S21 -2.968 -1.675 2.496
O22 -4.394 -1.803 2.551
H23 4.303 0.700 -4.394
C24 -2.368 -1.712 4.157
H25 5.570 0.686 -3.050
C26 -1.674 0.148 1.009
C27 -2.594 -0.052 1.962

Bonds of each atom but hydrogen, with their lengths:
C1: C4 1.331, H23 1.082, H25 1.080
C4: C1 1.331, H3 1.085, C12 1.502
C6: H5 1.084, C14 1.341, C19 1.448
O9: S21 1.435
C12: C4 1.502, H11 1.092, C14 1.498, H16 1.093
C14: H2 1.086, C6 1.341, C12 1.498
C19: C6 1.448, H15 1.085, C20 1.351
C20: H17 1.083, C19 1.351, C26 1.446
S21: O9 1.435, O22 1.433, C24 1.766, C27 1.749
O22: S21 1.433
C24: H7 1.086, H8 1.089, H10 1.086, S21 1.766
C26: H18 1.082, C20 1.446, C27 1.340
C27: H13 1.082, S21 1.749, C26 1.340

Double bonds: C1=C4, C6=C14, O9=S21, C19=C20, S21=O22, C26=C27

C14=C6 E: C12 and C19 on opposite sides
C19=C20 Z: C6 and C26 on the same side
C26=C27 E: C20 and S21 on opposite sides

SMILES: C=CC/C=C/C=C\C=C\S(C)(=O)=O

Atoms in the order of the SMILES: C1, C4, C12, C14, C6, C19, C20, C26, C27, S21, C24, O9, O22